A distorted molecule: calculated positions (Å), displacements from the relaxed shape (Å), forces (eV/Å, ±0.009) and work on the way back, half of force times distance (eV); atoms in the order of the SMILES, hydrogens last

**O=C(O)c1ccc(OC(F)(F)F)s1**

16
positions, displacements, forces, work
O -2.438 2.848 -0.534 0.021 -0.013 -0.001 -1.062 0.377 0.092 0.014
C -1.265 2.653 -0.629 0.012 0.010 -0.001 0.853 -0.597 -0.099 -0.002
O -0.375 3.573 -1.031 0.009 0.004 -0.004 0.306 -0.119 0.038 -0.001
C -0.626 1.375 -0.343 0.019 0.015 -0.016 -1.342 -0.291 0.438 0.018
C 0.666 1.010 -0.388 -0.009 -0.002 0.004 1.759 1.375 -0.545 0.010
C 0.918 -0.291 0.006 0.006 0.043 0.021 -0.340 -2.294 0.274 0.047
C -0.282 -0.947 0.307 -0.021 0.002 -0.014 1.858 0.712 -0.116 0.018
O -0.519 -2.226 0.692 -0.006 0.004 -0.050 0.231 -0.750 0.406 0.012
C 0.537 -3.077 0.832 0.006 0.010 -0.025 0.128 -0.345 0.268 0.005
F 1.453 -2.642 1.719 0.018 0.019 -0.015 -0.721 -0.228 -0.455 0.005
F 1.168 -3.274 -0.320 0.015 0.003 -0.018 -0.009 0.080 0.053 0.000
F 0.053 -4.247 1.245 0.008 -0.012 -0.027 0.234 0.807 -0.102 0.003
S -1.617 0.062 0.215 0.025 0.005 0.021 -0.867 0.738 -0.308 0.012
H -0.884 4.364 -1.195 0.009 -0.008 0.003 -0.217 0.507 -0.129 0.003
H 1.450 1.708 -0.707 0.005 0.006 -0.007 -0.411 -0.372 0.178 0.003
H 1.883 -0.801 0.007 0.003 0.004 0.005 -0.397 0.398 0.005 0.000

Sum of the work: 0.148 eV. Energy above the relaxed shape: 0.148 eV